**Proton affinities (calculated, isolated molecules, 298.15 K, machine-learned potential, ±2 kJ/mol)**

NC(F)C(=O)NCBr

ion formed: atom, proton affinity (kJ/mol)
- NC(F)C(=[OH+])NCBr: O, 862.7
- [NH3+]C(F)C(=O)NCBr: N, 854.6

NC(=O)C1(Cl)CCNC1

- NC(=O)C1(Cl)CC[NH2+]C1: N, 954.3
- NC(=[OH+])C1(Cl)CCNC1: O, 896.2

C#CC(Oc1cnns1)(C(=O)N[Si](C)(C)C)c1nnon1

- C#CC(Oc1c[nH+]ns1)(C(=O)N[Si](C)(C)C)c1nnon1: N, 908.1
- C#CC(Oc1cn[nH+]s1)(C(=O)N[Si](C)(C)C)c1nnon1: N, 888.2
- C#CC(Oc1cnns1)(C(=[OH+])N[Si](C)(C)C)c1nnon1: O, 859.1
- C#CC(Oc1cnns1)(C(=O)N[Si](C)(C)C)c1n[nH+]on1: N, 723.9

COC(=O)COC(=O)Cc1ccccc1

- COC(=O)COC(=[OH+])Cc1ccccc1: O, 863.6
- COC(=[OH+])COC(=O)Cc1ccccc1: O, 859.5
- COC(=O)C[OH+]C(=O)Cc1ccccc1: O, 802.6

Nc1cncc(Cc2ccccc2)c1

- Nc1c[nH+]cc(Cc2ccccc2)c1: N, 974.4
- [NH3+]c1cncc(Cc2ccccc2)c1: N, 870.8

CC(N)CCS

- CC([NH3+])CCS: N, 941.7

O=CC=CC=CCl

- [OH+]=CC=CC=CCl: O, 843.3